## Proton affinities, computed (gas phase, 298.15 K, ±0.019 eV)

### C#CC1COC(=O)C1

{"ion_formed": "C#CC1COC(=[OH+])C1", "atom": "O", "proton_affinity_ev": 8.600}

### CC(N)(S)C#N

{"ion_formed": "CC([NH3+])(S)C#N", "atom": "N", "proton_affinity_ev": 8.718}
{"ion_formed": "CC(N)(S)C#[NH+]", "atom": "N", "proton_affinity_ev": 8.246}